Electron affinities of radicals, computed (gas phase, 298.15 K, ±2 kJ/mol):

radical: anion, electron affinity (kJ/mol)
[O]Cc1ccc2cccc(F)c2c1: [O-]Cc1ccc2cccc(F)c2c1, 224.8
[O]Cc1ccc2cccc(CO)c2c1: [O-]Cc1ccc2cccc(CO)c2c1, 225.7
[O]Cc1cccc2ccc(CO)cc12: [O-]Cc1cccc2ccc(CO)cc12, 228.9
[O]Cc1ccc2cccc(O)c2c1: [O-]Cc1ccc2cccc(O)c2c1, 235.7
[O]c1cccc2ccc(CO)cc12: [O-]c1cccc2ccc(CO)cc12, 235.8